Dissociation curves of C=CCF and CCl (chloromethane), C···Cl, computed (gas phase, molecules kept rigid in the shapes that they have in contact, zero with the same shapes far apart, ±0.004 eV)

| distance (Å) | interaction energy (eV) |
| --- | --- |
| 3.40 | -0.077 |
| 3.60 | -0.144 |
| 3.80 | -0.159 |
| 4.00 | -0.151 |
| 4.20 | -0.133 |
| 4.50 | -0.105 |
| 4.80 | -0.080 |
| 5.30 | -0.051 |
| 5.80 | -0.033 |
| 6.80 | -0.015 |
| 7.80 | -0.009 |
| 9.80 | -0.003 |